Conformers (computed, gas phase, atoms numbered as in the SMILES, hydrogens last, ±0.4 kJ/mol):

O=[N+]([O-])[C@H]1CCCC[C@@H]1Oc1cccnn1

conformer,shape,energy above the lowest (kJ/mol)
1,O1-N2-C4-C5 -134°; C8-C9-O10-C11 159°; C9-O10-C11-C12 -175°; N2 on C4 axial; O10 on C9 axial,0.00
2,O1-N2-C4-C5 125°; C8-C9-O10-C11 -66°; C9-O10-C11-C12 -178°; N2 on C4 equatorial; O10 on C9 equatorial,1.27
3,O1-N2-C4-C5 -135°; C8-C9-O10-C11 80°; C9-O10-C11-C12 -180°; N2 on C4 axial; O10 on C9 axial,3.04
4,O1-N2-C4-C5 -75°; C8-C9-O10-C11 81°; C9-O10-C11-C12 176°,16.25
5,O1-N2-C4-C5 -68°; C8-C9-O10-C11 81°; C9-O10-C11-C12 176°,17.30

CC(=O)OCC[C@H](Cl)OC(F)(F)F

conformer,shape,energy above the lowest (kJ/mol)
1,C1-C2-O4-C5 177°; C2-O4-C5-C6 -176°; O4-C5-C6-C7 59°; C5-C6-C7-Cl8 -177°; C6-C7-O9-C10 -143°,0.00
2,C1-C2-O4-C5 -178°; C2-O4-C5-C6 -179°; O4-C5-C6-C7 -57°; C5-C6-C7-Cl8 -60°; C6-C7-O9-C10 -144°,1.31
3,C1-C2-O4-C5 180°; C2-O4-C5-C6 179°; O4-C5-C6-C7 -57°; C5-C6-C7-Cl8 -60°; C6-C7-O9-C10 -145°,1.43
4,C1-C2-O4-C5 -180°; C2-O4-C5-C6 -81°; O4-C5-C6-C7 174°; C5-C6-C7-Cl8 -178°; C6-C7-O9-C10 -145°,5.08
5,C1-C2-O4-C5 175°; C2-O4-C5-C6 -75°; O4-C5-C6-C7 -58°; C5-C6-C7-Cl8 -165°; C6-C7-O9-C10 -148°,6.46

CCO[C@H](CO)c1nn[nH]c1B(O)O

conformer,shape,energy above the lowest (kJ/mol)
1,C1-C2-O3-C4 -179°; C2-O3-C4-C5 -161°; O3-C4-C5-O6 61°; C4-C5-O6-H23 -54°; O3-C4-C7-N8 -145°; hydrogen bond O14-H···O3 1.82 Å,0.00
2,C1-C2-O3-C4 -178°; C2-O3-C4-C5 -160°; O3-C4-C5-O6 66°; C4-C5-O6-H23 74°; O3-C4-C7-N8 -146°; hydrogen bond O13-H···O3 1.80 Å,10.31
3,C1-C2-O3-C4 177°; C2-O3-C4-C5 -88°; O3-C4-C5-O6 -58°; C4-C5-O6-H23 56°; O3-C4-C7-N8 -157°; hydrogen bond O14-H···O3 1.78 Å,11.66
4,C1-C2-O3-C4 -177°; C2-O3-C4-C5 -162°; O3-C4-C5-O6 -172°; C4-C5-O6-H23 -46°; O3-C4-C7-N8 -144°; hydrogen bond O13-H···O3 1.83 Å,12.12
5,C1-C2-O3-C4 -80°; C2-O3-C4-C5 -149°; O3-C4-C5-O6 -43°; C4-C5-O6-H23 49°; O3-C4-C7-N8 -111°; hydrogen bond O6-H···O3 2.07 Å; hydrogen bond O14-H···O6 1.70 Å,12.64

O=C(N[C@H](S)C(F)(F)F)c1ccccc1

conformer,shape,energy above the lowest (kJ/mol)
1,O1-C2-N3-C4 -7°; C2-N3-C4-S5 -78°; N3-C4-S5-H18 67°; N3-C4-C6-F7 57°; O1-C2-C10-C11 21°,0.00
2,O1-C2-N3-C4 -4°; C2-N3-C4-S5 -122°; N3-C4-S5-H18 -71°; N3-C4-C6-F7 64°; O1-C2-C10-C11 -25°,2.84
3,O1-C2-N3-C4 -6°; C2-N3-C4-S5 -118°; N3-C4-S5-H18 73°; N3-C4-C6-F7 62°; O1-C2-C10-C11 -25°,4.51
4,O1-C2-N3-C4 -4°; C2-N3-C4-S5 -107°; N3-C4-S5-H18 -178°; N3-C4-C6-F7 -64°; O1-C2-C10-C11 172°,4.67